Electron affinities of radicals, calculated (isolated molecules, 298.15 K, ±2 kJ/mol):

radical,anion,electron affinity (kJ/mol)
[NH]c1ccc(C=CC2CC2)cc1,[NH-]c1ccc(C=CC2CC2)cc1,173
[NH]c1ccc(C=CO)cc1,[NH-]c1ccc(C=CO)cc1,176
Nc1ccc(C=C[O])cc1,Nc1ccc(C=C[O-])cc1,179
[NH]c1ccc(C=CC=O)cc1,[NH-]c1ccc(C=CC=O)cc1,245
[NH]c1ccc(C=C[N+](=O)[O-])cc1,[NH-]c1ccc(C=C[N+](=O)[O-])cc1,269